Conformers (calculated, gas phase, atoms numbered as in the SMILES, hydrogens last, ±0.004 eV):

**COCC[C@@H](C)OC(=O)CC#N**

{"conformer": "1", "shape": "C1-O2-C3-C4 -173°; O2-C3-C4-C5 74°; C3-C4-C5-C6 179°; C4-C5-O7-C8 89°; C5-O7-C8-O9 13°", "delta_e_ev": 0.000}
{"conformer": "2", "shape": "C1-O2-C3-C4 176°; O2-C3-C4-C5 -53°; C3-C4-C5-C6 -174°; C4-C5-O7-C8 151°; C5-O7-C8-O9 8°", "delta_e_ev": 0.000}
{"conformer": "3", "shape": "C1-O2-C3-C4 -180°; O2-C3-C4-C5 -61°; C3-C4-C5-C6 177°; C4-C5-O7-C8 157°; C5-O7-C8-O9 0°", "delta_e_ev": 0.065}
{"conformer": "4", "shape": "C1-O2-C3-C4 -180°; O2-C3-C4-C5 57°; C3-C4-C5-C6 60°; C4-C5-O7-C8 156°; C5-O7-C8-O9 -1°", "delta_e_ev": 0.079}
{"conformer": "5", "shape": "C1-O2-C3-C4 179°; O2-C3-C4-C5 56°; C3-C4-C5-C6 61°; C4-C5-O7-C8 156°; C5-O7-C8-O9 1°", "delta_e_ev": 0.080}

**C/C=C/C=C/C=C\N**

{"conformer": "1", "shape": "C2-C3-C4-C5 -179°; C4-C5-C6-C7 -178°; C6-C7-N8-H18 155°", "delta_e_ev": 0.000}
{"conformer": "2", "shape": "C2-C3-C4-C5 177°; C4-C5-C6-C7 -28°; C6-C7-N8-H18 -22°", "delta_e_ev": 0.053}
{"conformer": "3", "shape": "C2-C3-C4-C5 -178°; C4-C5-C6-C7 31°; C6-C7-N8-H18 -15°", "delta_e_ev": 0.130}
{"conformer": "4", "shape": "C2-C3-C4-C5 31°; C4-C5-C6-C7 -177°; C6-C7-N8-H18 23°", "delta_e_ev": 0.137}
{"conformer": "5", "shape": "C2-C3-C4-C5 32°; C4-C5-C6-C7 28°; C6-C7-N8-H18 21°", "delta_e_ev": 0.181}

**C/C=C/C=C\C=C/N**

{"conformer": "1", "shape": "C2-C3-C4-C5 180°; C4-C5-C6-C7 174°; C6-C7-N8-H18 -23°", "delta_e_ev": 0.000}
{"conformer": "2", "shape": "C2-C3-C4-C5 -177°; C4-C5-C6-C7 48°; C6-C7-N8-H18 15°", "delta_e_ev": 0.038}
{"conformer": "3", "shape": "C2-C3-C4-C5 -173°; C4-C5-C6-C7 51°; C6-C7-N8-H18 -158°", "delta_e_ev": 0.066}
{"conformer": "4", "shape": "C2-C3-C4-C5 36°; C4-C5-C6-C7 -171°; C6-C7-N8-H18 158°", "delta_e_ev": 0.133}

**C/C=C/C=C\C=C\N**

{"conformer": "1", "shape": "C2-C3-C4-C5 179°; C4-C5-C6-C7 -180°; C6-C7-N8-H18 -151°", "delta_e_ev": 0.000}
{"conformer": "2", "shape": "C2-C3-C4-C5 -174°; C4-C5-C6-C7 39°; C6-C7-N8-H18 -147°", "delta_e_ev": 0.137}
{"conformer": "3", "shape": "C2-C3-C4-C5 40°; C4-C5-C6-C7 -177°; C6-C7-N8-H18 151°", "delta_e_ev": 0.138}
{"conformer": "4", "shape": "C2-C3-C4-C5 -173°; C4-C5-C6-C7 39°; C6-C7-N8-H18 154°", "delta_e_ev": 0.152}